Computed reaction enthalpies from bond strengths (gas phase, 298.15 K, bond dissociation enthalpies in kJ/mol, ±2 kJ/mol)

COCC(C=O)Cc1ccc(F)cc1 + C -> CCC(C=O)Cc1ccc(F)cc1 + CO
Broken: C-O in COCC(C=O)Cc1ccc(F)cc1 364.6, C-H in C 438.0
Formed: C-C in CCC(C=O)Cc1ccc(F)cc1 375.5, O-H in CO 438.1
ΔH = 802.6 - 813.6 = -11.0 kJ/mol

CC(=O)NCN=CCS + S -> CS + O=CNCN=CCS
Broken: C-C in CC(=O)NCN=CCS 371.9, S-H in S 380.5
Formed: C-S in CS 311.1, C-H in O=CNCN=CCS 395.5
ΔH = 752.4 - 706.6 = 45.8 kJ/mol